**Calculated proton affinities (isolated molecules, 298.15 K, from a machine-learned potential, ±0.02 eV)**

CC(=O)OC1CCCC(C(C)=O)C1:

ion formed,atom,proton affinity (eV)
CC(=O)C1CCCC(OC(C)=[OH+])C1,O,8.899

O=C(O)CP(=O)(O)O:

ion formed,atom,proton affinity (eV)
O=C(O)CP(O)(O)=[OH+],O,8.918

CC(C#N)C(N)=O:

ion formed,atom,proton affinity (eV)
CC(C#N)C(N)=[OH+],O,8.517
CC(C#[NH+])C(N)=O,N,8.186

C#CCNS(=O)(=O)CC(C)C:

ion formed,atom,proton affinity (eV)
C#CCNS(=O)(=[OH+])CC(C)C,O,8.545

C#CC(=CC(=O)OC)C1CC1:

ion formed,atom,proton affinity (eV)
C#CC(=CC(=[OH+])OC)C1CC1,O,9.151
C#CC(=CC(=O)[OH+]C)C1CC1,O,8.159

CC=NCc1ccc([N+](=O)[O-])cc1:

ion formed,atom,proton affinity (eV)
CC=[NH+]Cc1ccc([N+](=O)[O-])cc1,N,9.493

COC(=O)CP(C)C:

ion formed,atom,proton affinity (eV)
COC(=O)C[PH+](C)C,P,9.874
COC(=[OH+])CP(C)C,O,8.870
C[OH+]C(=O)CP(C)C,O,8.132

Sc1nccc(Br)n1:

ion formed,atom,proton affinity (eV)
Sc1nc(Br)cc[nH+]1,N,9.153
Sc1nccc(Br)[nH+]1,N,9.045
[SH2+]c1nccc(Br)n1,S,7.813

CCc1cocc1C(C)=O:

ion formed,atom,proton affinity (eV)
CCc1cocc1C(C)=[OH+],O,8.988

CCNC(=O)NCS(C)(=O)=O:

ion formed,atom,proton affinity (eV)
CCNC(=[OH+])NCS(C)(=O)=O,O,9.448

NCNCNS(=O)(=O)c1[nH]nc(N)c1C(N)=O:

ion formed,atom,proton affinity (eV)
NC(=O)c1c(N)n[nH]c1S(=O)(=O)NCNC[NH3+],N,10.293
NC[NH2+]CNS(=O)(=O)c1[nH]nc(N)c1C(N)=O,N,10.173
NCNCNS(=O)(=O)c1[nH]nc([NH3+])c1C(N)=O,N,9.887
NCNCNS(=O)(=O)c1[nH][nH+]c(N)c1C(N)=O,N,9.845
NCNCNS(=O)(=O)c1[nH]nc(N)c1C(N)=[OH+],O,9.804